**Computed heats of reaction (isolated molecules, 298.15 K, ±2 kJ/mol)**

{"reaction": "CC(C)C(C)(C)CN ⇌ CC(C)(CN)C1CC1 + hydrogen ([H][H])", "type": "reverse of the opening of the three-membered ring with hydrogen", "heat_of_reaction_kj_per_mol": 147.4, "gibbs_energy_of_reaction_kj_per_mol": 113.9}
{"reaction": "CC(C)CN + methylcyclopropane (CC1CC1) ⇌ CC(C)(CN)C1CC1 + methane (C)", "type": "reverse of the exchange of groups with methane", "heat_of_reaction_kj_per_mol": -19.3, "gibbs_energy_of_reaction_kj_per_mol": -8.0}
{"reaction": "CC(C)(C(N)Cl)C1CC1 + hydrogen chloride (Cl) ⇌ CC(C)(CN)C1CC1 + chlorine (ClCl)", "type": "reverse of the chlorination of a saturated carbon", "heat_of_reaction_kj_per_mol": 150.2, "gibbs_energy_of_reaction_kj_per_mol": 146.5}
{"reaction": "CC(C)(CN)C1CC1Cl + hydrogen chloride (Cl) ⇌ CC(C)(CN)C1CC1 + chlorine (ClCl)", "type": "reverse of the chlorination of a saturated carbon", "heat_of_reaction_kj_per_mol": 119.2, "gibbs_energy_of_reaction_kj_per_mol": 117.6}